Relaxed molecules: computed positions (Å); atoms in the order of the SMILES, hydrogens last

O=C1N[C@H](F)[C@H]1c1ccc(Cl)cc1

Positions:
O1 -1.04 2.15 -2.07
C2 -0.97 2.03 -0.88
N3 -1.83 2.36 0.14
C4 -1.05 1.77 1.19
F5 -0.63 2.68 2.13
C6 0.02 1.42 0.13
C7 0.39 -0.03 -0.06
C8 0.43 -0.60 -1.33
C9 0.78 -1.93 -1.49
C10 1.08 -2.70 -0.38
Cl11 1.50 -4.37 -0.58
C12 1.05 -2.15 0.90
C13 0.70 -0.82 1.05
H14 -2.77 2.72 0.14
H15 -1.51 0.94 1.72
H16 0.90 2.05 0.27
H17 0.18 0.01 -2.19
H18 0.81 -2.38 -2.48
H19 1.29 -2.76 1.75
H20 0.68 -0.39 2.04

Angles: O1–C2–N3 133°, O1–C2–C6 137°, N3–C2–C6 91°, C2–N3–C4 96°, N3–C4–F5 113°, N3–C4–C6 88°, F5–C4–C6 114°, C2–C6–C4 85°, C2–C6–C7 117°, C4–C6–C7 118°, C6–C7–C8 121°, C6–C7–C13 120°, C8–C7–C13 119°, C7–C8–C9 120°, C8–C9–C10 120°, C9–C10–Cl11 120°, C9–C10–C12 121°, Cl11–C10–C12 119°, C10–C12–C13 119°, C7–C13–C12 121°

N/C=C\C=C/c1ccco1

Positions:
N1 2.04 3.20 0.86
C2 1.88 1.89 1.28
C3 1.00 0.99 0.78
C4 0.11 1.26 -0.32
C5 -0.76 0.42 -0.93
C6 -1.03 -0.96 -0.65
C7 -1.91 -1.82 -1.25
C8 -1.77 -3.08 -0.59
C9 -0.83 -2.90 0.36
O10 -0.36 -1.62 0.34
H11 1.74 3.41 -0.07
H12 2.94 3.60 1.07
H13 2.49 1.61 2.12
H14 0.97 0.02 1.25
H15 0.12 2.27 -0.72
H16 -1.36 0.82 -1.74
H17 -2.57 -1.57 -2.07
H18 -2.31 -3.99 -0.80
H19 -0.39 -3.54 1.09

Angles: N1–C2–C3 126°, C2–C3–C4 124°, C3–C4–C5 129°, C4–C5–C6 129°, C5–C6–C7 130°, C5–C6–O10 121°, C7–C6–O10 109°, C6–C7–C8 107°, C7–C8–C9 106°, C8–C9–O10 111°, C6–O10–C9 107°

O=C(/C=C/F)Cc1ccc(Cl)cc1

Positions:
O1 -0.09 2.63 1.46
C2 0.46 1.90 0.66
C3 1.77 1.26 0.93
C4 2.42 1.56 2.05
F5 3.60 1.03 2.33
C6 -0.18 1.55 -0.67
C7 -0.60 0.10 -0.69
C8 -1.55 -0.35 0.22
C9 -1.95 -1.68 0.23
C10 -1.37 -2.57 -0.68
Cl11 -1.86 -4.23 -0.66
C12 -0.42 -2.14 -1.59
C13 -0.03 -0.80 -1.59
H14 2.19 0.57 0.22
H15 2.06 2.24 2.81
H16 -1.03 2.21 -0.81
H17 0.54 1.74 -1.47
H18 -1.99 0.34 0.92
H19 -2.69 -2.03 0.93
H20 0.01 -2.84 -2.28
H21 0.71 -0.47 -2.30

Angles: O1–C2–C3 123°, O1–C2–C6 122°, C3–C2–C6 116°, C2–C3–C4 119°, C3–C4–F5 122°, C2–C6–C7 111°, C6–C7–C8 119°, C6–C7–C13 121°, C8–C7–C13 120°, C7–C8–C9 121°, C8–C9–C10 119°, C9–C10–Cl11 119°, C9–C10–C12 121°, Cl11–C10–C12 120°, C10–C12–C13 119°, C7–C13–C12 120°

CC(C)(C)[C@H]1NC(=O)[C@H]1CC(=O)O

Positions:
C1 0.04 1.99 -1.97
C2 0.45 1.13 -0.77
C3 1.45 0.08 -1.25
C4 1.08 2.03 0.28
C5 -0.84 0.54 -0.19
N6 -1.57 -0.39 -1.06
C7 -1.64 -1.39 -0.15
O8 -2.10 -2.51 -0.19
C9 -0.88 -0.59 0.90
C10 0.34 -1.30 1.46
C11 -0.04 -2.30 2.54
O12 0.52 -2.33 3.61
O13 -1.01 -3.17 2.26
H14 0.90 2.52 -2.37
H15 -0.71 2.73 -1.69
H16 -0.37 1.37 -2.77
H17 2.21 0.56 -1.86
H18 1.96 -0.40 -0.41
H19 0.97 -0.68 -1.85
H20 1.37 1.47 1.17
H21 1.98 2.50 -0.12
H22 0.40 2.83 0.59
H23 -1.47 1.38 0.12
H24 -2.00 -0.29 -1.96
H25 -1.55 -0.29 1.72
H26 0.86 -1.85 0.67
H27 1.04 -0.61 1.92
H28 -1.39 -3.05 1.37

Angles: C1–C2–C3 108°, C1–C2–C4 109°, C1–C2–C5 107°, C3–C2–C4 111°, C3–C2–C5 114°, C4–C2–C5 108°, C2–C5–N6 116°, C2–C5–C9 124°, N6–C5–C9 87°, C5–N6–C7 95°, N6–C7–O8 133°, N6–C7–C9 93°, O8–C7–C9 134°, C5–C9–C7 85°, C5–C9–C10 125°, C7–C9–C10 114°, C9–C10–C11 112°, C10–C11–O12 122°, C10–C11–O13 118°, O12–C11–O13 120°